**Conformers, calculated (isolated molecules, atoms numbered as in the SMILES, hydrogens last, ±0.4 kJ/mol)**

COCO[C@]1(S)C[C@@H](O)O1

| conformer | shape | energy above the lowest (kJ/mol) |
| --- | --- | --- |
| 1 | C1-O2-C3-O4 -69°; O2-C3-O4-C5 -71°; C3-O4-C5-S6 -158°; O4-C5-S6-H16 -178°; C7-C8-O9-H20 178° | 0.00 |
| 2 | C1-O2-C3-O4 71°; O2-C3-O4-C5 -138°; C3-O4-C5-S6 -62°; O4-C5-S6-H16 -56°; C7-C8-O9-H20 47° | 0.76 |
| 3 | C1-O2-C3-O4 -71°; O2-C3-O4-C5 149°; C3-O4-C5-S6 -73°; O4-C5-S6-H16 169°; C7-C8-O9-H20 179° | 3.29 |
| 4 | C1-O2-C3-O4 -68°; O2-C3-O4-C5 -99°; C3-O4-C5-S6 -75°; O4-C5-S6-H16 -43°; C7-C8-O9-H20 -179° | 6.28 |
| 5 | C1-O2-C3-O4 67°; O2-C3-O4-C5 57°; C3-O4-C5-S6 152°; O4-C5-S6-H16 38°; C7-C8-O9-H20 176° | 9.74 |

COCO[C@H]1[C@H](C(N)=O)CN(CO)[C@H]1NO

| conformer | shape | energy above the lowest (kJ/mol) |
| --- | --- | --- |
| 1 | C1-O2-C3-O4 74°; O2-C3-O4-C5 66°; C3-O4-C5-C6 153°; C5-C6-C7-N8 81°; C6-C7-N8-H24 -171°; hydrogen bond O13-H···O9 1.98 Å; hydrogen bond O16-H···N11 2.06 Å | 0.00 |
| 2 | C1-O2-C3-O4 71°; O2-C3-O4-C5 89°; C3-O4-C5-C6 162°; C5-C6-C7-N8 60°; C6-C7-N8-H24 -12°; hydrogen bond N8-H···O4 2.19 Å; hydrogen bond N15-H···O2 2.20 Å | 14.38 |
| 3 | C1-O2-C3-O4 162°; O2-C3-O4-C5 -92°; C3-O4-C5-C6 63°; C5-C6-C7-N8 -81°; C6-C7-N8-H24 172°; hydrogen bond O16-H···O4 1.99 Å | 17.62 |
| 4 | C1-O2-C3-O4 -75°; O2-C3-O4-C5 -82°; C3-O4-C5-C6 144°; C5-C6-C7-N8 -1°; C6-C7-N8-H24 14°; hydrogen bond N8-H···O2 2.13 Å | 22.68 |
| 5 | C1-O2-C3-O4 78°; O2-C3-O4-C5 86°; C3-O4-C5-C6 174°; C5-C6-C7-N8 159°; C6-C7-N8-H24 179°; hydrogen bond O13-H···O16 2.14 Å; hydrogen bond N15-H···O4 2.24 Å | 29.39 |

COCO[C@@H]1[C@H](C(N)=O)CN(CO)[C@@H]1NO

| conformer | shape | energy above the lowest (kJ/mol) |
| --- | --- | --- |
| 1 | C1-O2-C3-O4 -71°; O2-C3-O4-C5 177°; C3-O4-C5-C6 -88°; C5-C6-C7-N8 -79°; C6-C7-N8-H24 170°; hydrogen bond N8-H···O16 1.93 Å; hydrogen bond O16-H···O13 2.05 Å | 0.00 |
| 2 | C1-O2-C3-O4 -73°; O2-C3-O4-C5 180°; C3-O4-C5-C6 -77°; C5-C6-C7-N8 -81°; C6-C7-N8-H24 -179°; hydrogen bond N8-H···N11 2.12 Å; hydrogen bond O16-H···O4 2.03 Å | 3.06 |
| 3 | C1-O2-C3-O4 -73°; O2-C3-O4-C5 179°; C3-O4-C5-C6 -77°; C5-C6-C7-N8 -80°; C6-C7-N8-H24 -180°; hydrogen bond N8-H···N11 2.12 Å; hydrogen bond O16-H···O4 2.04 Å | 6.71 |
| 4 | C1-O2-C3-O4 178°; O2-C3-O4-C5 -73°; C3-O4-C5-C6 -158°; C5-C6-C7-N8 -70°; C6-C7-N8-H24 171° | 9.13 |
| 5 | C1-O2-C3-O4 174°; O2-C3-O4-C5 -70°; C3-O4-C5-C6 -82°; C5-C6-C7-N8 -76°; C6-C7-N8-H24 170° | 10.19 |